A relaxed molecule, calculated positions (Å). Atoms in the order of the SMILES, hydrogens last

25
C10H11FN2O
N -1.198 4.076 0.067
C -0.803 3.007 -0.128
C -0.250 1.640 -0.331
O 0.117 1.470 -1.676
C 0.995 1.513 0.553
N 2.011 2.418 0.029
C -1.344 0.623 0.016
C -0.863 -0.801 0.012
C -0.634 -1.471 1.213
C -0.172 -2.782 1.232
C 0.056 -3.413 0.024
F 0.499 -4.681 0.028
C -0.163 -2.786 -1.189
C -0.624 -1.475 -1.187
H 0.988 1.889 -1.750
H 0.725 1.689 1.599
H 1.356 0.491 0.456
H 1.853 3.367 0.342
H 2.934 2.145 0.332
H -2.144 0.762 -0.712
H -1.749 0.877 0.997
H -0.821 -0.964 2.151
H 0.005 -3.311 2.157
H 0.023 -3.320 -2.109
H -0.793 -0.966 -2.124

Bonds of each atom but hydrogen, with their lengths:
N1: C2 1.156
C2: N1 1.156, C3 1.489
C3: C2 1.489, O4 1.404, C5 1.532, C7 1.533
O4: C3 1.404, H15 0.969
C5: C3 1.532, N6 1.458, H16 1.095, H17 1.088
N6: C5 1.458, H18 1.012, H19 1.009
C7: C3 1.533, C8 1.503, H20 1.091, H21 1.091
C8: C7 1.503, C9 1.394, C14 1.396
C9: C8 1.394, C10 1.390, H22 1.083
C10: C9 1.390, C11 1.382, H23 1.080
C11: C10 1.382, F12 1.343, C13 1.383
F12: C11 1.343
C13: C11 1.383, C14 1.390, H24 1.080
C14: C8 1.396, C13 1.390, H25 1.080

Triple bond: N1#C2
Aromatic bonds: C8:C9, C8:C14, C9:C10, C10:C11, C11:C13, C13:C14

SMILES: N#C[C@@](O)(CN)Cc1ccc(F)cc1